## Bonds broken and formed, calculated (gas phase, 298.15 K, bond dissociation enthalpies in kJ/mol, machine-learned potential, ±3 kJ/mol)

CN(C)C(OC(F)(F)F)c1ccccc1 + Br -> Brc1ccccc1 + CN(C)COC(F)(F)F; broken C-C in CN(C)C(OC(F)(F)F)c1ccccc1 420.7, Br-H in Br 364.7; formed C-Br in Brc1ccccc1 343.3, C-H in CN(C)COC(F)(F)F 407.7; ΔH 785.4 - 751.0 = 34.4 kJ/mol

COC(=O)C(c1ccccc1)c1ccc(F)cc1 + [H][H] -> C + O=C(O)C(c1ccccc1)c1ccc(F)cc1; broken C-O in COC(=O)C(c1ccccc1)c1ccc(F)cc1 367.0, H-H in [H][H] 435.4; formed C-H in C 438.0, O-H in O=C(O)C(c1ccccc1)c1ccc(F)cc1 456.5; ΔH 802.4 - 894.5 = -92.1 kJ/mol